Deprotonation enthalpies (computed, gas phase, 298.15 K, from a machine-learned potential, ±2 kJ/mol)

C=CCC(=NO)c1ccc(Cl)cc1

ion formed: atom, deprotonation enthalpy (kJ/mol)
C=CCC(=N[O-])c1ccc(Cl)cc1: O, 1450.2

CS(=O)(=O)c1cncc(S(C)(=O)=O)c1

[CH2-]S(=O)(=O)c1cncc(S(C)(=O)=O)c1: C, 1465.5

CC(C)COc1cccc(O)c1

CC(C)COc1cccc([O-])c1: O, 1456.2

CC(C)c1ccc(N)cc1Cc1ccccc1

CC(C)c1ccc([NH-])cc1Cc1ccccc1: N, 1526.6